Enthalpies of isomers of C19H35NOSSi, computed (gas phase, 298.15 K, machine-learned potential, ±0.3 kcal/mol)

isomer                                                          relative enthalpy (kcal/mol)
C=CN1CCC[C@@H](/C=C/[C@@H]2CC[C@@H](CO)CS[C@H]2[Si](C)(C)C)C1   2.2
C=CN1CCC[C@@H](/C=C/[C@H]2CC[C@H](CO)CS[C@H]2[Si](C)(C)C)C1     1.0
C=CN1CCC[C@@H](/C=C/[C@H]2CC[C@H](CO)CS[C@@H]2[Si](C)(C)C)C1    0.2
C=CN1CCC[C@@H](/C=C/[C@@H]2CC[C@@H](CO)CS[C@@H]2[Si](C)(C)C)C1  0.0